One bond to hydrogen stretched or pressed: calculated positions (nm) and forces (kJ/mol/nm, ±9); atoms in the order of the SMILES, hydrogens last

molecule             bond    relaxed length (nm)  length (nm)  force on H, away from its neighbour (kJ/mol/nm)  energy above the relaxed shape (kJ/mol)
CS(=O)(=O)CC(=O)CCF  C5–H14  0.1089               0.1002       3599                                             14.4

**CS(=O)(=O)CC(=O)CCF**

C1: at (-0.1413, -0.0209, 0.2292); force (-50, -11, -28)
S2: at (-0.1177, -0.1316, 0.0941); force (12, 38, 114)
O3: at (-0.1360, -0.2656, 0.1408); force (6, 15, -18)
O4: at (-0.1927, -0.0829, -0.0180); force (-27, 6, -43)
C5: at (0.0553, -0.1127, 0.0532); force (-600, 2542, 2187)
C6: at (0.0808, 0.0237, -0.0080); force (-28, 19, 32)
O7: at (0.0996, 0.1198, 0.0633); force (11, 46, 7)
C8: at (0.0776, 0.0323, -0.1578); force (38, -21, 5)
C9: at (0.0944, 0.1740, -0.2071); force (-10, -21, -2)
F10: at (0.0955, 0.1727, -0.3457); force (-2, 4, -6)
H11: at (-0.2480, -0.0242, 0.2508); force (13, 1, 3)
H12: at (-0.1108, 0.0790, 0.1997); force (7, 8, 0)
H13: at (-0.0841, -0.0564, 0.3143); force (15, -8, 19)
H14: at (0.0731, -0.1879, -0.0106); force (656, -2690, -2299)
H15: at (0.1130, -0.1257, 0.1445); force (-29, 48, 15)
H16: at (0.1569, -0.0315, -0.1980); force (-7, 12, 8)
H17: at (-0.0170, -0.0102, -0.1919); force (-14, 0, -2)
H18: at (0.0122, 0.2372, -0.1744); force (-1, 5, 2)
H19: at (0.1882, 0.2173, -0.1729); force (6, 6, 5)